Computed vibrations (isolated molecules, harmonic)

CS(=O)(=O)[C@@]1(O)CC[C@@H](N)[C@@H]1[N+](=O)[O-], C6H12N2O5S

Frequencies (harmonic, cm-1): 45, 52, 74, 94, 114, 168, 175, 211, 236, 269, 280, 283, 314, 344, 359, 415, 436, 449, 478, 517, 547, 578, 629, 704, 759, 780, 807, 829, 876, 893, 958, 966, 972, 990, 998, 1022, 1079, 1100, 1134, 1176, 1190, 1201, 1240, 1289, 1294, 1329, 1337, 1347, 1350, 1357, 1371, 1405, 1437, 1438, 1456, 1466, 1485, 1509, 1609, 1667, 3060, 3066, 3075, 3084, 3112, 3130, 3146, 3170, 3187, 3506, 3596, 3656
Zero-point energy: 5.559 eV
Entropy at 298.15 K (vibrations below 60 cm^-1 counted as 60): 495.6 J/(mol K)
Rotational constants (GHz): 0.946, 0.565, 0.460

CS(=O)(=O)[C@@]1(O)CCC[C@@]2(C(F)F)[C@@H](B(O)O)CO[C@@H]2NC1, C11H20BF2NO6S

Frequencies (harmonic, cm-1): 24, 41, 52, 60, 95, 102, 113, 130, 139, 156, 191, 198, 216, 221, 229, 251, 279, 284, 294, 302, 325, 336, 337, 348, 410, 413, 433, 451, 462, 481, 488, 501, 520, 530, 550, 574, 582, 605, 624, 636, 682, 722, 751, 757, 801, 829, 853, 873, 921, 956, 961, 969, 984, 993, 1012, 1030, 1034, 1041, 1064, 1066, 1071, 1083, 1095, 1108, 1129, 1134, 1165, 1171, 1200, 1201, 1214, 1241, 1264, 1272, 1301, 1318, 1324, 1342, 1348, 1358, 1366, 1374, 1380, 1393, 1395, 1399, 1409, 1412, 1429, 1432, 1437, 1446, 1461, 1470, 1488, 1493, 1504, 1509, 1526, 1557, 2970, 3016, 3021, 3033, 3052, 3056, 3065, 3068, 3084, 3106, 3108, 3115, 3133, 3149, 3169, 3188, 3616, 3761, 3846, 3859
Zero-point energy: 9.231 eV
Entropy at 298.15 K (vibrations below 60 cm^-1 counted as 60): 633.9 J/(mol K)
Rotational constants (GHz): 0.499, 0.152, 0.145

CS(=O)(=O)[C@@]1(O)CCC[C@@]2(C(F)F)[C@@H](NC1)OC[C@H]2B(O)O, C11H20BF2NO6S

Frequencies (harmonic, cm-1): 29, 54, 60, 72, 76, 97, 117, 137, 150, 162, 184, 192, 204, 223, 226, 240, 280, 291, 295, 312, 325, 329, 353, 370, 402, 409, 441, 446, 466, 471, 474, 498, 528, 556, 561, 571, 584, 614, 639, 671, 695, 731, 762, 767, 822, 837, 881, 900, 918, 925, 948, 971, 976, 983, 1016, 1028, 1034, 1042, 1061, 1075, 1084, 1093, 1111, 1122, 1139, 1157, 1163, 1176, 1184, 1186, 1222, 1241, 1256, 1268, 1288, 1303, 1322, 1338, 1344, 1348, 1354, 1362, 1376, 1381, 1388, 1389, 1400, 1416, 1419, 1422, 1430, 1443, 1457, 1468, 1484, 1488, 1492, 1501, 1524, 1527, 2986, 3028, 3028, 3035, 3038, 3054, 3058, 3066, 3086, 3089, 3094, 3106, 3135, 3136, 3171, 3185, 3570, 3762, 3848, 3850
Zero-point energy: 9.229 eV
Entropy at 298.15 K (vibrations below 60 cm^-1 counted as 60): 632.7 J/(mol K)
Rotational constants (GHz): 0.470, 0.157, 0.149